Vibrations, computed (gas phase, harmonic)

Br/C=C\C1CCC1, C6H9Br:

Harmonic vibrations (cm^-1): 32, 98, 174, 205, 354, 482, 516, 598, 689, 718, 795, 809, 915, 937, 945, 957, 986, 1041, 1108, 1130, 1205, 1226, 1258, 1262, 1265, 1276, 1287, 1321, 1385, 1483, 1492, 1517, 1669, 3056, 3058, 3071, 3090, 3120, 3123, 3130, 3138, 3230
Zero-point energy: 84.6 kcal/mol
Entropy at 298.15 K (vibrations below 60 cm^-1 counted as 60): 367.8 J/(mol K)
Rotational constants (GHz): 4.844, 0.708, 0.683

O=C(CCC[C@H]1CS[C@@H]2CCNC[C@H]12)c1nc(OC(F)(F)F)n[nH]1, C14H19F3N4O2S:

Harmonic vibrations (cm^-1): 8, 14, 24, 27, 53, 62, 67, 81, 91, 121, 133, 141, 158, 169, 178, 222, 238, 285, 324, 328, 332, 353, 385, 391, 415, 452, 463, 469, 506, 532, 540, 559, 578, 599, 624, 643, 709, 716, 741, 751, 762, 771, 775, 793, 821, 832, 845, 898, 919, 926, 942, 960, 981, 996, 1023, 1043, 1059, 1060, 1068, 1085, 1102, 1104, 1114, 1140, 1145, 1158, 1166, 1179, 1196, 1214, 1228, 1249, 1251, 1256, 1259, 1276, 1280, 1294, 1298, 1310, 1321, 1332, 1335, 1338, 1359, 1366, 1376, 1389, 1390, 1408, 1421, 1432, 1450, 1479, 1487, 1488, 1494, 1498, 1507, 1512, 1528, 1552, 1579, 1752, 2924, 2981, 3003, 3009, 3030, 3032, 3041, 3046, 3048, 3050, 3062, 3064, 3084, 3088, 3096, 3104, 3117, 3556, 3657
Zero-point energy: 214.5 kcal/mol
Entropy at 298.15 K (vibrations below 60 cm^-1 counted as 60): 666.3 J/(mol K)
Rotational constants (GHz): 0.432, 0.064, 0.058

O=C(CCC[C@H]1CS[C@@H]2CCNC[C@@H]12)c1nc(OC(F)(F)F)n[nH]1, C14H19F3N4O2S:

Harmonic vibrations (cm^-1): 9, 16, 22, 31, 56, 65, 69, 94, 104, 137, 150, 169, 178, 196, 248, 265, 294, 319, 330, 332, 336, 342, 375, 408, 415, 449, 453, 485, 513, 514, 560, 570, 605, 618, 627, 656, 671, 716, 725, 738, 751, 755, 787, 801, 813, 832, 866, 893, 907, 920, 936, 944, 987, 994, 1000, 1020, 1036, 1045, 1065, 1070, 1086, 1110, 1123, 1133, 1137, 1153, 1179, 1191, 1198, 1218, 1226, 1240, 1247, 1258, 1260, 1270, 1295, 1297, 1304, 1322, 1327, 1337, 1341, 1345, 1364, 1369, 1381, 1384, 1395, 1405, 1410, 1424, 1470, 1482, 1484, 1488, 1492, 1496, 1498, 1503, 1513, 1548, 1577, 1742, 2984, 3019, 3022, 3027, 3028, 3032, 3035, 3047, 3056, 3070, 3073, 3084, 3086, 3097, 3108, 3124, 3136, 3508, 3657
Zero-point energy: 215.1 kcal/mol
Entropy at 298.15 K (vibrations below 60 cm^-1 counted as 60): 646.4 J/(mol K)
Rotational constants (GHz): 0.352, 0.130, 0.116

C=C(C)CC(=O)OC(=O)COC, C8H12O4:

Harmonic vibrations (cm^-1): 33, 61, 81, 91, 96, 136, 148, 190, 195, 202, 287, 340, 388, 407, 420, 478, 500, 524, 626, 669, 697, 773, 788, 860, 921, 940, 957, 969, 997, 1048, 1056, 1078, 1128, 1155, 1187, 1206, 1234, 1263, 1316, 1320, 1328, 1383, 1421, 1452, 1470, 1475, 1489, 1494, 1502, 1503, 1508, 1707, 1818, 1854, 3009, 3034, 3044, 3072, 3075, 3101, 3129, 3133, 3136, 3144, 3151, 3234
Zero-point energy: 122.1 kcal/mol
Entropy at 298.15 K (vibrations below 60 cm^-1 counted as 60): 478.7 J/(mol K)
Rotational constants (GHz): 1.340, 0.742, 0.640

CCOC(=O)/C=C/CN, C6H11NO2:

Harmonic vibrations (cm^-1): 50, 82, 90, 95, 197, 212, 223, 271, 273, 313, 366, 451, 572, 682, 769, 813, 831, 865, 899, 928, 938, 1010, 1017, 1080, 1148, 1154, 1185, 1189, 1207, 1304, 1309, 1332, 1390, 1392, 1405, 1436, 1476, 1496, 1507, 1528, 1668, 1712, 1778, 3035, 3053, 3068, 3069, 3111, 3133, 3142, 3158, 3201, 3506, 3592
Zero-point energy: 106.8 kcal/mol
Entropy at 298.15 K (vibrations below 60 cm^-1 counted as 60): 422.4 J/(mol K)
Rotational constants (GHz): 4.188, 0.634, 0.558

CSCSSCCCl, C4H9ClS3:

Harmonic vibrations (cm^-1): 31, 44, 78, 106, 115, 161, 169, 213, 238, 285, 331, 352, 523, 655, 716, 720, 756, 769, 776, 825, 977, 986, 991, 1073, 1142, 1169, 1225, 1232, 1298, 1324, 1356, 1422, 1471, 1473, 1492, 1496, 3042, 3045, 3067, 3096, 3130, 3131, 3137, 3150, 3165
Zero-point energy: 80.0 kcal/mol
Entropy at 298.15 K (vibrations below 60 cm^-1 counted as 60): 452.0 J/(mol K)
Rotational constants (GHz): 1.262, 0.597, 0.469